**Bond dissociation enthalpies (calculated, isolated molecules, 298.15 K, machine-learned potential, ±3 kJ/mol)**

CCc1cccc(S(=O)(=O)NCC(F)(F)F)c1

| bond | radicals formed | bond dissociation enthalpy (kJ/mol) |
| --- | --- | --- |
| N-S | CCc1cccc([S](=O)=O)c1 + [NH]CC(F)(F)F | 308 |
| C-C | methyl radical ([CH3]) + [CH2]c1cccc(S(=O)(=O)NCC(F)(F)F)c1 | 327 |
| C-S | CCc1c[c]ccc1 + O=[S](=O)NCC(F)(F)F | 358 |
| C-H | C[CH]c1cccc(S(=O)(=O)NCC(F)(F)F)c1 + hydrogen atom ([H]) | 366 |
| C-N | CCc1cccc(S([NH])(=O)=O)c1 + [CH2]C(F)(F)F | 373 |
| C-C | [CH2]NS(=O)(=O)c1cccc(CC)c1 + F[C](F)F | 390 |
| C-H | CCc1cccc(S(=O)(=O)N[CH]C(F)(F)F)c1 + hydrogen atom ([H]) | 399 |
| C-H | [CH2]Cc1cccc(S(=O)(=O)NCC(F)(F)F)c1 + hydrogen atom ([H]) | 427 |
| C-C | ethyl radical ([CH2]C) + O=S(=O)(NCC(F)(F)F)c1c[c]ccc1 | 432 |
| N-H | CCc1cccc(S(=O)(=O)[N]CC(F)(F)F)c1 + hydrogen atom ([H]) | 437 |
| C-H | CCc1[c]ccc(S(=O)(=O)NCC(F)(F)F)c1 + hydrogen atom ([H]) | 473 |
| C-H | CCc1c[c]cc(S(=O)(=O)NCC(F)(F)F)c1 + hydrogen atom ([H]) | 473 |
| C-H | CCc1[c]c(S(=O)(=O)NCC(F)(F)F)ccc1 + hydrogen atom ([H]) | 476 |
| C-H | CCc1cc[c]c(S(=O)(=O)NCC(F)(F)F)c1 + hydrogen atom ([H]) | 481 |
| C-F | CCc1cccc(S(=O)(=O)NC[C](F)F)c1 + fluorine atom ([F]) | 530 |

CCc1cccc(S(=O)(=O)NCC2CC2)c1

| bond | radicals formed | bond dissociation enthalpy (kJ/mol) |
| --- | --- | --- |
| N-S | CCc1cccc([S](=O)=O)c1 + [NH]CC1CC1 | 314 |
| C-C | methyl radical ([CH3]) + [CH2]c1cccc(S(=O)(=O)NCC2CC2)c1 | 327 |
| C-S | CCc1c[c]ccc1 + O=[S](=O)NCC1CC1 | 358 |
| C-H | C[CH]c1cccc(S(=O)(=O)NCC2CC2)c1 + hydrogen atom ([H]) | 366 |
| C-N | CCc1cccc(S([NH])(=O)=O)c1 + [CH2]C1CC1 | 367 |
| C-H | CCc1cccc(S(=O)(=O)N[CH]C2CC2)c1 + hydrogen atom ([H]) | 391 |
| C-C | [CH2]NS(=O)(=O)c1cccc(CC)c1 + [CH]1CC1 | 398 |
| N-H | CCc1cccc(S(=O)(=O)[N]CC2CC2)c1 + hydrogen atom ([H]) | 426 |
| C-H | [CH2]Cc1cccc(S(=O)(=O)NCC2CC2)c1 + hydrogen atom ([H]) | 426 |
| C-C | ethyl radical ([CH2]C) + O=S(=O)(NCC1CC1)c1c[c]ccc1 | 432 |
| C-H | CCc1cccc(S(=O)(=O)NC[C]2CC2)c1 + hydrogen atom ([H]) | 451 |
| C-H | CCc1cccc(S(=O)(=O)NCC2[CH]C2)c1 + hydrogen atom ([H]) | 457 |
| C-H | CCc1[c]ccc(S(=O)(=O)NCC2CC2)c1 + hydrogen atom ([H]) | 472 |
| C-H | CCc1c[c]cc(S(=O)(=O)NCC2CC2)c1 + hydrogen atom ([H]) | 473 |
| C-H | CCc1[c]c(S(=O)(=O)NCC2CC2)ccc1 + hydrogen atom ([H]) | 477 |
| C-H | CCc1cc[c]c(S(=O)(=O)NCC2CC2)c1 + hydrogen atom ([H]) | 479 |

CCc1cccc(S(=O)(=O)NCC=O)c1

| bond | radicals formed | bond dissociation enthalpy (kJ/mol) |
| --- | --- | --- |
| N-S | CCc1cccc([S](=O)=O)c1 + [NH]CC=O | 312 |
| C-C | methyl radical ([CH3]) + [CH2]c1cccc(S(=O)(=O)NCC=O)c1 | 329 |
| C-C | [CH2]NS(=O)(=O)c1cccc(CC)c1 + formyl radical ([CH]=O) | 331 |
| C-H | CCc1cccc(S(=O)(=O)N[CH]C=O)c1 + hydrogen atom ([H]) | 339 |
| C-N | CCc1cccc(S([NH])(=O)=O)c1 + [CH2]C=O | 346 |
| C-S | CCc1c[c]ccc1 + O=CCN[S](=O)=O | 361 |
| C-H | C[CH]c1cccc(S(=O)(=O)NCC=O)c1 + hydrogen atom ([H]) | 369 |
| C-H | CCc1cccc(S(=O)(=O)NC[C]=O)c1 + hydrogen atom ([H]) | 378 |
| C-H | [CH2]Cc1cccc(S(=O)(=O)NCC=O)c1 + hydrogen atom ([H]) | 426 |
| C-C | ethyl radical ([CH2]C) + O=CCNS(=O)(=O)c1c[c]ccc1 | 433 |
| N-H | CCc1cccc(S(=O)(=O)[N]CC=O)c1 + hydrogen atom ([H]) | 440 |
| C-H | CCc1[c]ccc(S(=O)(=O)NCC=O)c1 + hydrogen atom ([H]) | 472 |
| C-H | CCc1c[c]cc(S(=O)(=O)NCC=O)c1 + hydrogen atom ([H]) | 473 |
| C-H | CCc1[c]c(S(=O)(=O)NCC=O)ccc1 + hydrogen atom ([H]) | 477 |
| C-H | CCc1cc[c]c(S(=O)(=O)NCC=O)c1 + hydrogen atom ([H]) | 480 |

CCc1cccc(S(=O)(=O)NCCl)c1

| bond | radicals formed | bond dissociation enthalpy (kJ/mol) |
| --- | --- | --- |
| N-S | CCc1cccc([S](=O)=O)c1 + [NH]CCl | 311 |
| C-C | methyl radical ([CH3]) + [CH2]c1cccc(S(=O)(=O)NCCl)c1 | 328 |
| C-Cl | [CH2]NS(=O)(=O)c1cccc(CC)c1 + chlorine atom ([Cl]) | 338 |
| C-S | CCc1c[c]ccc1 + O=[S](=O)NCCl | 362 |
| C-H | C[CH]c1cccc(S(=O)(=O)NCCl)c1 + hydrogen atom ([H]) | 367 |
| C-N | CCc1cccc(S([NH])(=O)=O)c1 + [CH2]Cl | 372 |
| C-H | CCc1cccc(S(=O)(=O)N[CH]Cl)c1 + hydrogen atom ([H]) | 407 |
| C-H | [CH2]Cc1cccc(S(=O)(=O)NCCl)c1 + hydrogen atom ([H]) | 429 |
| C-C | ethyl radical ([CH2]C) + O=S(=O)(NCCl)c1c[c]ccc1 | 434 |
| N-H | CCc1cccc(S(=O)(=O)[N]CCl)c1 + hydrogen atom ([H]) | 440 |
| C-H | CCc1[c]ccc(S(=O)(=O)NCCl)c1 + hydrogen atom ([H]) | 473 |
| C-H | CCc1c[c]cc(S(=O)(=O)NCCl)c1 + hydrogen atom ([H]) | 473 |
| C-H | CCc1[c]c(S(=O)(=O)NCCl)ccc1 + hydrogen atom ([H]) | 478 |
| C-H | CCc1cc[c]c(S(=O)(=O)NCCl)c1 + hydrogen atom ([H]) | 480 |

CCc1cccc(S(=O)(=O)NCN(C)C)c1

| bond | radicals formed | bond dissociation enthalpy (kJ/mol) |
| --- | --- | --- |
| N-S | CCc1cccc([S](=O)=O)c1 + CN(C)C[NH] | 312 |
| C-N | [CH2]NS(=O)(=O)c1cccc(CC)c1 + C[N]C | 325 |
| C-C | methyl radical ([CH3]) + [CH2]c1cccc(S(=O)(=O)NCN(C)C)c1 | 328 |
| C-N | CCc1cccc(S(=O)(=O)NC[N]C)c1 + methyl radical ([CH3]) | 337 |
| C-N | CCc1cccc(S([NH])(=O)=O)c1 + [CH2]N(C)C | 351 |
| C-S | CCc1c[c]ccc1 + CN(C)CN[S](=O)=O | 356 |
| C-H | C[CH]c1cccc(S(=O)(=O)NCN(C)C)c1 + hydrogen atom ([H]) | 366 |
| C-H | CCc1cccc(S(=O)(=O)N[CH]N(C)C)c1 + hydrogen atom ([H]) | 382 |
| C-H | [CH2]N(C)CNS(=O)(=O)c1cccc(CC)c1 + hydrogen atom ([H]) | 387 |
| C-H | [CH2]Cc1cccc(S(=O)(=O)NCN(C)C)c1 + hydrogen atom ([H]) | 426 |
| N-H | CCc1cccc(S(=O)(=O)[N]CN(C)C)c1 + hydrogen atom ([H]) | 430 |
| C-C | ethyl radical ([CH2]C) + CN(C)CNS(=O)(=O)c1c[c]ccc1 | 431 |
| C-H | CCc1c[c]cc(S(=O)(=O)NCN(C)C)c1 + hydrogen atom ([H]) | 472 |
| C-H | CCc1[c]ccc(S(=O)(=O)NCN(C)C)c1 + hydrogen atom ([H]) | 472 |
| C-H | CCc1[c]c(S(=O)(=O)NCN(C)C)ccc1 + hydrogen atom ([H]) | 476 |
| C-H | CCc1cc[c]c(S(=O)(=O)NCN(C)C)c1 + hydrogen atom ([H]) | 479 |

CCc1cccc(S(=O)(=O)NCOC(C)=O)c1

| bond | radicals formed | bond dissociation enthalpy (kJ/mol) |
| --- | --- | --- |
| C-C | methyl radical ([CH3]) + [CH2]c1cccc(S(=O)(=O)NCOC(C)=O)c1 | 328 |
| N-S | CCc1cccc([S](=O)=O)c1 + CC(=O)OC[NH] | 329 |
| C-H | C[CH]c1cccc(S(=O)(=O)NCOC(C)=O)c1 + hydrogen atom ([H]) | 367 |
| C-S | CCc1c[c]ccc1 + CC(=O)OCN[S](=O)=O | 368 |
| C-O | [CH2]NS(=O)(=O)c1cccc(CC)c1 + CC([O])=O | 378 |
| C-N | CCc1cccc(S([NH])(=O)=O)c1 + [CH2]OC(C)=O | 398 |
| C-C | CCc1cccc(S(=O)(=O)NCO[C]=O)c1 + methyl radical ([CH3]) | 404 |
| C-H | [CH2]C(=O)OCNS(=O)(=O)c1cccc(CC)c1 + hydrogen atom ([H]) | 414 |
| C-H | CCc1cccc(S(=O)(=O)N[CH]OC(C)=O)c1 + hydrogen atom ([H]) | 419 |
| C-H | [CH2]Cc1cccc(S(=O)(=O)NCOC(C)=O)c1 + hydrogen atom ([H]) | 426 |
| C-O | CCc1cccc(S(=O)(=O)NC[O])c1 + acetyl radical (C[C]=O) | 430 |
| C-C | ethyl radical ([CH2]C) + CC(=O)OCNS(=O)(=O)c1c[c]ccc1 | 434 |
| N-H | CCc1cccc(S(=O)(=O)[N]COC(C)=O)c1 + hydrogen atom ([H]) | 451 |
| C-H | CCc1[c]ccc(S(=O)(=O)NCOC(C)=O)c1 + hydrogen atom ([H]) | 472 |
| C-H | CCc1c[c]cc(S(=O)(=O)NCOC(C)=O)c1 + hydrogen atom ([H]) | 473 |
| C-H | CCc1cc[c]c(S(=O)(=O)NCOC(C)=O)c1 + hydrogen atom ([H]) | 480 |
| C-H | CCc1[c]c(S(=O)(=O)NCOC(C)=O)ccc1 + hydrogen atom ([H]) | 480 |

CCc1cccc(S(=O)(=O)NCS(C)(=O)=O)c1

| bond | radicals formed | bond dissociation enthalpy (kJ/mol) |
| --- | --- | --- |
| C-S | [CH2]NS(=O)(=O)c1cccc(CC)c1 + C[S](=O)=O | 278 |
| C-S | CCc1cccc(S(=O)(=O)NC[S](=O)=O)c1 + methyl radical ([CH3]) | 298 |
| N-S | CCc1cccc([S](=O)=O)c1 + CS(=O)(=O)C[NH] | 310 |
| C-C | methyl radical ([CH3]) + [CH2]c1cccc(S(=O)(=O)NCS(C)(=O)=O)c1 | 328 |
| C-S | CCc1c[c]ccc1 + CS(=O)(=O)CN[S](=O)=O | 365 |
| C-H | C[CH]c1cccc(S(=O)(=O)NCS(C)(=O)=O)c1 + hydrogen atom ([H]) | 367 |
| C-N | CCc1cccc(S([NH])(=O)=O)c1 + [CH2]S(C)(=O)=O | 383 |
| C-H | CCc1cccc(S(=O)(=O)N[CH]S(C)(=O)=O)c1 + hydrogen atom ([H]) | 388 |
| C-H | [CH2]Cc1cccc(S(=O)(=O)NCS(C)(=O)=O)c1 + hydrogen atom ([H]) | 428 |
| C-C | ethyl radical ([CH2]C) + CS(=O)(=O)CNS(=O)(=O)c1c[c]ccc1 | 433 |
| N-H | CCc1cccc(S(=O)(=O)[N]CS(C)(=O)=O)c1 + hydrogen atom ([H]) | 433 |
| C-H | [CH2]S(=O)(=O)CNS(=O)(=O)c1cccc(CC)c1 + hydrogen atom ([H]) | 439 |
| C-H | CCc1[c]ccc(S(=O)(=O)NCS(C)(=O)=O)c1 + hydrogen atom ([H]) | 473 |
| C-H | CCc1c[c]cc(S(=O)(=O)NCS(C)(=O)=O)c1 + hydrogen atom ([H]) | 474 |
| C-H | CCc1[c]c(S(=O)(=O)NCS(C)(=O)=O)ccc1 + hydrogen atom ([H]) | 478 |
| C-H | CCc1cc[c]c(S(=O)(=O)NCS(C)(=O)=O)c1 + hydrogen atom ([H]) | 479 |

CCc1cccc(S(=O)(=O)NCSC)c1

| bond | radicals formed | bond dissociation enthalpy (kJ/mol) |
| --- | --- | --- |
| C-S | [CH2]NS(=O)(=O)c1cccc(CC)c1 + C[S] | 289 |
| N-S | CCc1cccc([S](=O)=O)c1 + CSC[NH] | 310 |
| C-S | CCc1cccc(S(=O)(=O)NC[S])c1 + methyl radical ([CH3]) | 316 |
| C-C | methyl radical ([CH3]) + [CH2]c1cccc(S(=O)(=O)NCSC)c1 | 327 |
| C-N | CCc1cccc(S([NH])(=O)=O)c1 + [CH2]SC | 345 |
| C-S | CCc1c[c]ccc1 + CSCN[S](=O)=O | 359 |
| C-H | C[CH]c1cccc(S(=O)(=O)NCSC)c1 + hydrogen atom ([H]) | 366 |
| C-H | CCc1cccc(S(=O)(=O)N[CH]SC)c1 + hydrogen atom ([H]) | 389 |
| C-H | [CH2]SCNS(=O)(=O)c1cccc(CC)c1 + hydrogen atom ([H]) | 399 |
| C-H | [CH2]Cc1cccc(S(=O)(=O)NCSC)c1 + hydrogen atom ([H]) | 427 |
| N-H | CCc1cccc(S(=O)(=O)[N]CSC)c1 + hydrogen atom ([H]) | 430 |
| C-C | ethyl radical ([CH2]C) + CSCNS(=O)(=O)c1c[c]ccc1 | 432 |
| C-H | CCc1[c]ccc(S(=O)(=O)NCSC)c1 + hydrogen atom ([H]) | 473 |
| C-H | CCc1c[c]cc(S(=O)(=O)NCSC)c1 + hydrogen atom ([H]) | 473 |
| C-H | CCc1[c]c(S(=O)(=O)NCSC)ccc1 + hydrogen atom ([H]) | 477 |
| C-H | CCc1cc[c]c(S(=O)(=O)NCSC)c1 + hydrogen atom ([H]) | 480 |